Reaction enthalpies from bond strengths (calculated, gas phase, 298.15 K, bond dissociation enthalpies in kcal/mol, machine-learned potential, ±0.5 kcal/mol)

C#CCC=NCCC + chlorine (ClCl) → C#CCC=NCCCl + chloromethane (CCl); broken C-C in C#CCC=NCCC 90.2, Cl-Cl in chlorine (ClCl) 57.8; formed C-Cl in C#CCC=NCCCl 85.7, C-Cl in chloromethane (CCl) 83.6; ΔH 148.0 - 169.3 = -21.3 kcal/mol